Geometry (calculated, isolated molecules, Å, at the energy minimum)

40
C12H16N7O3PS
N 0.3837 -3.4759 0.2325
S 1.6645 -1.5966 -1.2289
C 3.1781 -0.3231 1.8889
N -2.2124 3.8328 -0.3574
C 3.0471 0.6341 -1.0104
H -4.5191 4.5680 -0.0313
C -4.3571 -3.0362 0.0103
H 1.3832 1.8020 2.8182
H 3.8702 -0.0186 -0.7335
C 0.6023 0.9500 -1.1965
O 1.5365 -1.5114 -2.6501
P 1.4525 -0.0564 1.3182
H -1.1639 -0.1459 -0.8245
H 1.2736 -3.8554 0.5103
C -0.8677 -3.9004 0.5615
O -5.5036 2.7768 0.0091
H 3.2012 1.6103 -0.5520
O 2.7510 -2.3367 -0.6392
H 3.1504 -0.3788 2.9771
H 0.6285 0.7821 -2.2770
N -1.1495 3.1139 -0.5297
H -5.4181 -3.0191 0.0454
C -1.5743 1.8047 -0.5501
H 3.0522 0.7598 -2.0936
N -0.7263 0.7546 -0.6528
H 0.3279 2.1138 1.4403
C -4.5420 3.4752 -0.0826
H -1.0503 -4.7490 1.1935
C 1.2988 1.7241 1.7340
C -3.1525 -3.0416 -0.0336
C -1.7330 -3.0373 -0.0755
H 2.0840 2.3345 1.2862
C 1.6942 0.0790 -0.5497
C 0.2384 -2.4002 -0.5748
H 0.8802 1.9868 -1.0177
H 3.5541 -1.2692 1.5054
N -1.0192 -2.1041 -0.7940
N -3.2328 2.9801 -0.2778
H 3.8545 0.4806 1.5996
N -2.8851 1.6926 -0.3980

Structure: C#Cc1c[nH]c(S(=O)(=O)[C@@](C)(CNc2nnn(C=O)n2)P(C)C)n1

31
C13H11N3O3S
N -2.1800 -4.5487 -1.3399
C 1.1810 2.0360 -0.2798
H 0.1738 4.5669 -1.3660
O -0.5036 -1.6693 -0.8102
C 0.0893 0.0951 0.6251
C 0.1437 0.6715 1.9196
N -0.9875 -5.0775 -1.5488
N -2.2201 -3.2634 -1.0255
H 0.7887 2.3807 3.0661
H -0.3506 3.2679 -2.4887
O 2.8544 3.7954 -1.1865
H -1.3350 -1.8276 3.6800
H 0.9055 -4.1533 -1.4441
H 0.6030 0.3631 -1.4658
C 1.2494 2.6262 1.0011
H -1.4636 -2.8367 1.4285
C -0.4981 -1.1908 0.4796
C -0.3794 -0.0442 3.0240
C -0.9354 -1.2808 2.8381
C 0.7369 1.9498 2.0754
C -1.0041 -1.8691 1.5554
H -0.3305 0.3988 4.0089
C -0.1594 -4.0539 -1.3465
C 0.6215 0.7997 -0.4785
H -3.0196 -5.0911 -1.4283
O 2.1003 1.9727 -2.7099
S 1.8291 2.9151 -1.6652
H 0.8299 4.4995 -3.0267
C 0.4670 3.9149 -2.1840
C -0.9340 -2.9351 -1.0235
H 1.7275 3.5882 1.1161

Structure: CS(=O)(=O)c1ccc2cccc(Oc3cn[nH]n3)c2c1

27
C8H15NO3
C -1.2813 0.3173 2.9133
H 0.8493 -0.3947 -2.0023
O 0.5236 1.5009 1.8536
O -1.0535 0.4886 0.5935
C 1.5384 -2.4960 -0.3339
H 2.3057 0.6794 0.3159
H 3.1550 -0.7924 0.7612
H 2.0266 -2.6294 -1.3122
H 3.0252 -0.3482 -0.9534
C 2.4999 -0.3468 0.0151
C 0.3483 -0.5602 -1.0323
H -0.7051 1.6120 -2.5510
N 1.2586 -1.1010 -0.0419
H -0.4562 -1.2781 -1.1957
C -2.5624 1.7560 -1.3969
C -0.3000 0.7432 -0.5938
H -0.9030 0.7317 3.8405
H -2.9233 1.7567 -0.3782
H -3.0009 2.4787 -2.0720
H 2.1969 -2.9020 0.4319
O -2.3679 0.4510 -1.9567
H -2.3326 0.5629 2.7839
C -0.4812 0.8452 1.7622
H 0.4438 1.5100 -0.3792
H 0.6112 -3.0661 -0.3314
H -1.1934 -0.7675 2.9279
C -1.2220 1.2489 -1.6681

Structure: CC(=O)O[C@@H](CN(C)C)[C@@H]1CO1

31
C13H14O4
C -0.4684 -0.6530 0.0968
O 1.3738 2.0441 1.8711
H 0.3925 -0.5607 -2.4769
H -1.3120 1.1081 1.9898
H 2.2436 0.5631 0.7509
C 0.9115 -1.3182 -1.9024
H -4.7470 1.6297 -0.7688
C 1.3133 0.7321 1.2836
C 0.5683 -1.5219 -0.5645
C 0.1528 2.6215 1.8333
H -1.3504 -0.5713 -0.5390
H 1.2175 -0.0042 2.0849
C -0.8382 1.6725 1.1794
C 2.2336 -3.2771 -0.4485
C 1.2392 -2.5107 0.1524
H 3.3415 -3.6554 -2.2480
H 2.1545 -1.9120 -3.5444
O -3.4278 0.5838 0.7564
H -1.5381 2.7844 -0.5445
C 1.9035 -2.0802 -2.5066
H 0.9775 -2.6867 1.1881
C 0.0767 0.7409 0.3903
O -0.0600 3.7176 2.2634
H 0.3418 1.2313 -0.5523
C -3.1492 1.6113 0.1948
O -3.9590 2.1852 -0.7147
H -0.7992 -1.1104 1.0312
H 2.7418 -4.0413 0.1225
C 2.5699 -3.0618 -1.7791
H -2.1978 3.3137 0.9835
C -1.9065 2.4258 0.4171

Structure: O=C(O)C[C@@H]1C(=O)OC[C@H]1Cc1ccccc1